## Binding of pairs of molecules (computed, isolated molecules, best geometry found, against the relaxed molecules far apart, ±0.004 eV)

pair: interaction energy (eV), closest contact
C=C[C@@H](Cl)CO with acetylene (C#C): -0.149, O···H 2.25 Å
COC/C=C/Br with fluoroform (FC(F)F): -0.188, O···H 2.51 Å
CSCBr with benzonitrile (N#Cc1ccccc1): -0.223, H···N 2.60 Å
CC#CC1=CC1 with OC=O: -0.241, C···H 2.26 Å
O=C(F)CS with dimethyl sulfide (CSC): -0.246, O···H 2.59 Å
C=C(C)N with N-methylacetamide (CNC(C)=O): -0.302, H···O 2.08 Å